Conformers (calculated, isolated molecules, atoms numbered as in the SMILES, hydrogens last, ±0.4 kJ/mol)

**COC(=O)c1cccc(NC(=O)CC#N)c1**

conformer: shape, relative energy (kJ/mol)
1: C1-O2-C3-O4 0°; O2-C3-C5-C6 1°; C8-C9-N10-C11 -1°; C9-N10-C11-O12 0°; N10-C11-C13-C14 1°, 0.0
2: C1-O2-C3-O4 0°; O2-C3-C5-C6 -179°; C8-C9-N10-C11 2°; C9-N10-C11-O12 0°; N10-C11-C13-C14 -1°, 0.2
3: C1-O2-C3-O4 0°; O2-C3-C5-C6 179°; C8-C9-N10-C11 179°; C9-N10-C11-O12 0°; N10-C11-C13-C14 0°, 1.6
4: C1-O2-C3-O4 0°; O2-C3-C5-C6 1°; C8-C9-N10-C11 3°; C9-N10-C11-O12 -1°; N10-C11-C13-C14 135°, 14.3

**C=Cc1cc(C(=C)C)[nH]n1**

1: C1-C2-C3-C4 1°; C4-C5-C6-C7 -173°, 0.0
2: C1-C2-C3-C4 0°; C4-C5-C6-C7 0°, 2.2
3: C1-C2-C3-C4 180°; C4-C5-C6-C7 175°, 4.0
4: C1-C2-C3-C4 180°; C4-C5-C6-C7 0°, 5.6

**FCC=C=CC[SiH3]**

1: F1-C2-C3-C4 -121°; C4-C5-C6-Si7 -108°, 0.0
2: F1-C2-C3-C4 119°; C4-C5-C6-Si7 -102°, 0.2
3: F1-C2-C3-C4 -118°; C4-C5-C6-Si7 104°, 0.3
4: F1-C2-C3-C4 120°; C4-C5-C6-Si7 107°, 0.7
5: F1-C2-C3-C4 -1°; C4-C5-C6-Si7 108°, 5.5